One bond to hydrogen stretched or pressed: calculated positions (Å) and forces (eV/Å, ±0.009); atoms in the order of the SMILES, hydrogens last

| molecule | bond | relaxed length (Å) | length (Å) | force on H, away from its neighbour (eV/Å) | energy above the relaxed shape (eV) |
| --- | --- | --- | --- | --- | --- |
| C=C/C=C(\Oc1ccccc1)C(=O)NC(C)=O | C16–H30 | 1.088 | 1.197 | -2.702 | 0.163 |
| C=CCCOC(=S)COC | C4–H16 | 1.090 | 0.959 | 6.333 | 0.363 |

**C=C/C=C(\Oc1ccccc1)C(=O)NC(C)=O**

| atom | x (Å) | y (Å) | z (Å) | Fx (eV/Å) | Fy (eV/Å) | Fz (eV/Å) |
| --- | --- | --- | --- | --- | --- | --- |
| C1 | -1.207 | -1.382 | -4.135 | 0.014 | 0.003 | 0.024 |
| C2 | -0.970 | -1.326 | -2.817 | -0.017 | 0.001 | -0.034 |
| C3 | 0.218 | -0.709 | -2.271 | 0.022 | 0.004 | -0.003 |
| C4 | 0.488 | -0.631 | -0.961 | 0.003 | 0.010 | -0.008 |
| O5 | -0.331 | -1.216 | -0.018 | -0.010 | -0.009 | 0.009 |
| C6 | -1.240 | -0.396 | 0.628 | -0.003 | -0.011 | 0.011 |
| C7 | -1.481 | 0.917 | 0.250 | 0.005 | 0.006 | -0.008 |
| C8 | -2.418 | 1.660 | 0.965 | -0.006 | 0.009 | 0.021 |
| C9 | -3.103 | 1.100 | 2.034 | -0.020 | 0.015 | 0.010 |
| C10 | -2.849 | -0.221 | 2.395 | -0.015 | -0.035 | 0.037 |
| C11 | -1.918 | -0.974 | 1.697 | 0.005 | 0.040 | -0.026 |
| C12 | 1.741 | 0.016 | -0.468 | -0.004 | -0.022 | 0.010 |
| O13 | 2.470 | 0.645 | -1.207 | -0.018 | 0.005 | -0.013 |
| N14 | 1.969 | -0.194 | 0.874 | 0.014 | 0.031 | -0.010 |
| C15 | 3.026 | 0.256 | 1.676 | 0.034 | -0.071 | -0.106 |
| C16 | 4.079 | 1.116 | 1.049 | 1.096 | -1.218 | -1.761 |
| O17 | 3.035 | -0.076 | 2.839 | 0.017 | 0.022 | 0.009 |
| H18 | -0.507 | -0.964 | -4.846 | -0.010 | -0.004 | 0.008 |
| H19 | -2.100 | -1.847 | -4.525 | 0.001 | 0.003 | 0.000 |
| H20 | -1.677 | -1.751 | -2.115 | 0.002 | 0.001 | -0.006 |
| H21 | 0.949 | -0.276 | -2.942 | -0.008 | -0.014 | 0.011 |
| H22 | -0.955 | 1.356 | -0.585 | -0.004 | -0.004 | -0.004 |
| H23 | -2.609 | 2.684 | 0.677 | 0.004 | -0.001 | -0.007 |
| H24 | -3.828 | 1.684 | 2.583 | 0.015 | -0.011 | -0.012 |
| H25 | -3.376 | -0.668 | 3.228 | 0.014 | 0.019 | -0.031 |
| H26 | -1.706 | -2.000 | 1.962 | 0.008 | -0.023 | 0.008 |
| H27 | 1.303 | -0.769 | 1.367 | -0.002 | 0.001 | 0.001 |
| H28 | 3.633 | 2.002 | 0.602 | 0.043 | -0.040 | -0.088 |
| H29 | 4.787 | 1.385 | 1.824 | 0.052 | -0.039 | -0.043 |
| H30 | 4.622 | 0.525 | 0.161 | -1.232 | 1.333 | 2.002 |

**C=CCCOC(=S)COC**

| atom | x (Å) | y (Å) | z (Å) | Fx (eV/Å) | Fy (eV/Å) | Fz (eV/Å) |
| --- | --- | --- | --- | --- | --- | --- |
| C1 | -1.141 | 2.242 | 2.895 | 0.027 | -0.038 | 0.003 |
| C2 | -0.455 | 1.614 | 1.941 | 0.003 | 0.025 | 0.030 |
| C3 | -0.501 | 1.991 | 0.493 | -0.040 | -0.031 | 0.063 |
| C4 | -1.099 | 0.902 | -0.373 | 0.270 | -1.590 | 5.807 |
| O5 | -0.233 | -0.241 | -0.271 | 0.079 | -0.147 | 0.050 |
| C6 | -0.567 | -1.337 | -0.931 | 0.017 | 0.045 | 0.032 |
| S7 | -1.887 | -1.539 | -1.867 | -0.009 | 0.010 | -0.012 |
| C8 | 0.423 | -2.458 | -0.660 | -0.008 | -0.024 | 0.013 |
| O9 | 1.738 | -2.034 | -0.441 | -0.015 | -0.002 | 0.018 |
| C10 | 2.332 | -1.526 | -1.617 | -0.015 | 0.023 | -0.004 |
| H11 | -1.772 | 3.091 | 2.668 | -0.011 | 0.024 | -0.007 |
| H12 | -1.089 | 1.924 | 3.926 | -0.001 | 0.007 | -0.003 |
| H13 | 0.167 | 0.765 | 2.200 | -0.002 | 0.003 | -0.008 |
| H14 | 0.504 | 2.214 | 0.127 | 0.005 | -0.005 | -0.006 |
| H15 | -1.106 | 2.890 | 0.362 | 0.007 | 0.005 | 0.006 |
| H16 | -1.156 | 1.161 | -1.295 | -0.329 | 1.721 | -6.086 |
| H17 | -2.094 | 0.614 | -0.037 | -0.016 | -0.021 | 0.130 |
| H18 | 0.356 | -3.165 | -1.490 | 0.003 | 0.000 | 0.001 |
| H19 | 0.096 | -2.961 | 0.252 | 0.011 | 0.014 | -0.019 |
| H20 | 2.291 | -2.263 | -2.423 | 0.005 | -0.013 | -0.018 |
| H21 | 1.837 | -0.609 | -1.951 | -0.005 | -0.009 | 0.000 |
| H22 | 3.367 | -1.305 | -1.382 | 0.020 | 0.005 | 0.008 |